Computed torsional profiles (isolated molecules, the rest relaxed at each angle, atoms numbered as in the SMILES, hydrogens last, from a machine-learned potential, ±0.4 kJ/mol):

C=CCN=C=O

C2-C3-N4-C5 angle (degrees),relative energy (kJ/mol)
0,0.5
30,0.0
60,0.3
90,1.4
120,2.6
150,3.2
180,3.4
210,3.2
240,2.6
270,1.4
300,0.3
330,0.0

CC(C)/C=C/Cl

C1-C2-C4-C5 angle (degrees),relative energy (kJ/mol)
0,1.5
30,5.6
60,9.9
90,3.7
120,0.0
150,4.4
180,10.1
210,4.4
240,0.0
270,3.7
300,9.9
330,5.6

C[C@@H](Cl)C=O

C1-C2-C4-O5 angle (degrees),relative energy (kJ/mol)
0,0.5
30,0.9
60,2.4
90,1.2
120,1.5
150,7.2
180,14.7
210,11.8
240,8.7
270,11.6
300,14.1
330,7.1